# Calculated conformers (gas phase, atoms numbered as in the SMILES, hydrogens last, from a machine-learned potential, ±0.1 kcal/mol)

## CN(C)[C@@H](CCN)CCC(C)(C)C

conformer: shape | ΔE (kcal/mol)
1: C1-N2-C4-C5 164°; N2-C4-C5-C6 -45°; C4-C5-C6-N7 -54°; C5-C6-N7-H25 -53°; N2-C4-C8-C9 158° | 0.00
2: C1-N2-C4-C5 56°; N2-C4-C5-C6 172°; C4-C5-C6-N7 61°; C5-C6-N7-H25 175°; N2-C4-C8-C9 -58° | 1.10
3: C1-N2-C4-C5 -175°; N2-C4-C5-C6 66°; C4-C5-C6-N7 -70°; C5-C6-N7-H25 47°; N2-C4-C8-C9 -176°; hydrogen bond N7-H···N2 2.29 Å | 1.15
4: C1-N2-C4-C5 56°; N2-C4-C5-C6 59°; C4-C5-C6-N7 177°; C5-C6-N7-H25 64°; N2-C4-C8-C9 -174° | 1.27
5: C1-N2-C4-C5 88°; N2-C4-C5-C6 -61°; C4-C5-C6-N7 -170°; C5-C6-N7-H25 -63°; N2-C4-C8-C9 60° | 1.90

## C#C[C@@H]1C[C@@H](CN)CO1

1: C4-C5-C6-N7 -178°; C5-C6-N7-H17 -174° | 0.00
2: C4-C5-C6-N7 48°; C5-C6-N7-H17 179° | 0.08
3: C4-C5-C6-N7 -60°; C5-C6-N7-H17 -67° | 0.29
4: C4-C5-C6-N7 -62°; C5-C6-N7-H17 -59° | 0.61